## Computed vibrations (isolated molecules, harmonic)

### CC#C[C@H]1C(=O)N[C@H]1c1ccncc1, C11H10N2O

Harmonic vibrations (cm^-1): 28, 35, 42, 46, 84, 121, 218, 238, 244, 316, 348, 382, 390, 410, 475, 506, 570, 599, 674, 676, 751, 757, 800, 832, 888, 900, 924, 964, 982, 1005, 1008, 1026, 1056, 1058, 1089, 1107, 1133, 1183, 1197, 1233, 1243, 1263, 1272, 1329, 1352, 1386, 1401, 1420, 1448, 1491, 1491, 1532, 1615, 1650, 1869, 2321, 3049, 3064, 3092, 3124, 3127, 3171, 3174, 3188, 3204, 3618
Zero-point energy: 491.6 kJ/mol
Entropy at 298.15 K (vibrations below 60 cm^-1 counted as 60): 479.0 J/(mol K)
Rotational constants (GHz): 0.953, 0.553, 0.420

### CC#C[C@H]1NC(=O)[C@H]1C1CCC1, C10H13NO

Harmonic vibrations (cm^-1): 21, 39, 60, 77, 99, 136, 169, 186, 263, 315, 343, 370, 427, 456, 505, 544, 629, 711, 743, 778, 795, 842, 901, 916, 934, 944, 967, 994, 1009, 1052, 1056, 1058, 1122, 1156, 1180, 1181, 1211, 1213, 1253, 1258, 1262, 1270, 1285, 1291, 1340, 1377, 1382, 1389, 1420, 1483, 1490, 1491, 1492, 1518, 1846, 2317, 3049, 3051, 3063, 3064, 3065, 3068, 3082, 3119, 3122, 3126, 3127, 3138, 3621
Zero-point energy: 551.8 kJ/mol
Entropy at 298.15 K (vibrations below 60 cm^-1 counted as 60): 467.8 J/(mol K)
Rotational constants (GHz): 1.191, 0.751, 0.528

### CC#C[C@H]1NC(=O)[C@H]1C=O, C7H7NO2

Harmonic vibrations (cm^-1): 13, 33, 46, 89, 134, 186, 249, 297, 328, 409, 425, 454, 509, 554, 677, 753, 769, 886, 991, 1000, 1025, 1057, 1058, 1122, 1165, 1180, 1204, 1252, 1286, 1377, 1390, 1421, 1428, 1490, 1492, 1776, 1866, 2318, 2964, 3054, 3076, 3130, 3131, 3139, 3624
Zero-point energy: 333.9 kJ/mol
Entropy at 298.15 K (vibrations below 60 cm^-1 counted as 60): 430.4 J/(mol K)
Rotational constants (GHz): 1.948, 0.878, 0.668